Acidities, computed (gas phase, 298.15 K, machine-learned potential, ±0.5 kcal/mol)

CC(=N)OCCO:

{"ion_formed": "CC(=N)OCC[O-]", "atom": "O", "deprotonation_enthalpy_kcal_per_mol": 366.8}

CC(=N)OCOC(C)=O:

{"ion_formed": "[CH2-]C(=O)OCOC(C)=N", "atom": "C", "deprotonation_enthalpy_kcal_per_mol": 363.0}

CC(=N)OCS(C)=O:

{"ion_formed": "CC(=N)O[CH-]S(C)=O", "atom": "C", "deprotonation_enthalpy_kcal_per_mol": 368.2}
{"ion_formed": "[CH2-]S(=O)COC(C)=N", "atom": "C", "deprotonation_enthalpy_kcal_per_mol": 368.4}

CCC(=N)OCC#N:

{"ion_formed": "CCC(=N)O[CH-]C#N", "atom": "C", "deprotonation_enthalpy_kcal_per_mol": 363.0}

CCC(=N)OCS:

{"ion_formed": "CCC(=N)OC[S-]", "atom": "S", "deprotonation_enthalpy_kcal_per_mol": 344.7}

CCCC(=N)OCS:

{"ion_formed": "CCCC(=N)OC[S-]", "atom": "S", "deprotonation_enthalpy_kcal_per_mol": 343.8}